Calculated electron affinities of radicals (gas phase, 298.15 K, from a machine-learned potential, ±2 kJ/mol):

radical: anion | electron affinity (kJ/mol)
- CS(=O)(=O)[C]1CCCCO1: CS(=O)(=O)[C-]1CCCCO1 | 152
- CS(=O)(=O)[C]1CCCC(Cc2ccccc2)O1: CS(=O)(=O)[C-]1CCCC(Cc2ccccc2)O1 | 154
- CS(=O)(=O)[C]1CCCC(c2ccccc2)O1: CS(=O)(=O)[C-]1CCCC(c2ccccc2)O1 | 164
- CS(=O)(=O)[C]1CCCC(CO)O1: CS(=O)(=O)[C-]1CCCC(CO)O1 | 176
- CS(=O)(=O)[C]1CCCC(S)O1: CS(=O)(=O)[C-]1CCCC(S)O1 | 177
- CS(=O)(=O)[C]1CCCC([N+](=O)[O-])O1: CS(=O)(=O)[C-]1CCCC([N+](=O)[O-])O1 | 198
- [CH2]S(=O)(=O)C1CCCC(Cc2ccccc2)O1: [CH2-]S(=O)(=O)C1CCCC(Cc2ccccc2)O1 | 223
- CS(=O)(=O)C1CCCC(C[O])O1: CS(=O)(=O)C1CCCC(C[O-])O1 | 223
- [CH2]S(=O)(=O)C1CCCC(c2ccccc2)O1: [CH2-]S(=O)(=O)C1CCCC(c2ccccc2)O1 | 224
- [CH2]S(=O)(=O)C1CCCC(S)O1: [CH2-]S(=O)(=O)C1CCCC(S)O1 | 227
- [CH2]S(=O)(=O)C1CCCC(CO)O1: [CH2-]S(=O)(=O)C1CCCC(CO)O1 | 237
- CS(=O)(=O)C1CCCC([S])O1: CS(=O)(=O)C1CCCC([S-])O1 | 278